## Conformers, computed (isolated molecules, atoms numbered as in the SMILES, hydrogens last, machine-learned potential, ±0.1 kcal/mol)

### Cc1ccc(S(=O)(=O)CS(N)(=O)=O)cc1

conformer: shape, relative energy (kcal/mol)
1: C4-C5-S6-O7 20°; C5-S6-C9-S10 80°; S6-C9-S10-N11 63°; C9-S10-N11-H23 -56°; hydrogen bond N11-H···O7 2.14 Å, 0.00
2: C4-C5-S6-O7 154°; C5-S6-C9-S10 83°; S6-C9-S10-N11 68°; C9-S10-N11-H23 -82°; hydrogen bond N11-H···O8 2.29 Å, 1.35
3: C4-C5-S6-O7 22°; C5-S6-C9-S10 164°; S6-C9-S10-N11 -64°; C9-S10-N11-H23 57°; hydrogen bond N11-H···O7 2.18 Å, 3.43
4: C4-C5-S6-O7 26°; C5-S6-C9-S10 -45°; S6-C9-S10-N11 77°; C9-S10-N11-H23 -106°, 3.84

### c1ccc(O[C@@H](c2ccccc2)C2CC2)cc1

1: C3-C4-O5-C6 -1°; C4-O5-C6-C7 72°; O5-C6-C7-C8 31°; O5-C6-C13-C14 149°, 0.00
2: C3-C4-O5-C6 -4°; C4-O5-C6-C7 73°; O5-C6-C7-C8 -152°; O5-C6-C13-C14 -155°, 0.05
3: C3-C4-O5-C6 176°; C4-O5-C6-C7 74°; O5-C6-C7-C8 29°; O5-C6-C13-C14 -35°, 0.22
4: C3-C4-O5-C6 -163°; C4-O5-C6-C7 142°; O5-C6-C7-C8 -150°; O5-C6-C13-C14 -44°, 2.20

### F[C@@H]1CCCCS1

1: F1 on C2 axial, 0.00
2: F1 on C2 equatorial, 2.65
3: differs in other angles, 3.70
4: differs in other angles, 4.25

### CC#CCN(C)C(=O)CCF

1: C3-C4-N5-C6 76°; C4-N5-C7-O8 167°; N5-C7-C9-C10 -178°; C7-C9-C10-F11 179°, 0.00
2: C3-C4-N5-C6 63°; C4-N5-C7-O8 -8°; N5-C7-C9-C10 178°; C7-C9-C10-F11 -180°, 0.22
3: C3-C4-N5-C6 86°; C4-N5-C7-O8 -180°; N5-C7-C9-C10 -99°; C7-C9-C10-F11 70°, 0.52
4: C3-C4-N5-C6 -86°; C4-N5-C7-O8 180°; N5-C7-C9-C10 100°; C7-C9-C10-F11 -70°, 0.53
5: C3-C4-N5-C6 -81°; C4-N5-C7-O8 -173°; N5-C7-C9-C10 -165°; C7-C9-C10-F11 75°, 1.11

### C#CCC(=O)SCS(C)(=O)=O

1: C2-C3-C4-O5 96°; C3-C4-S6-C7 176°; C4-S6-C7-S8 -97°; S6-C7-S8-C9 62°, 0.00
2: C2-C3-C4-O5 -21°; C3-C4-S6-C7 174°; C4-S6-C7-S8 101°; S6-C7-S8-C9 -64°, 0.55
3: C2-C3-C4-O5 82°; C3-C4-S6-C7 175°; C4-S6-C7-S8 100°; S6-C7-S8-C9 -64°, 0.71
4: C2-C3-C4-O5 -21°; C3-C4-S6-C7 172°; C4-S6-C7-S8 -76°; S6-C7-S8-C9 121°, 2.36
5: C2-C3-C4-O5 94°; C3-C4-S6-C7 180°; C4-S6-C7-S8 79°; S6-C7-S8-C9 -119°, 2.58

### C#C/C(C)=C/CC(=O)O

1: C3-C5-C6-C7 159°; C5-C6-C7-O8 9°; C6-C7-O9-H17 -179°, 0.00
2: C3-C5-C6-C7 -146°; C5-C6-C7-O8 -14°; C6-C7-O9-H17 178°, 0.03
3: C3-C5-C6-C7 -90°; C5-C6-C7-O8 106°; C6-C7-O9-H17 177°, 0.08
4: C3-C5-C6-C7 -91°; C5-C6-C7-O8 -163°; C6-C7-O9-H17 -4°, 3.33
5: C3-C5-C6-C7 -135°; C5-C6-C7-O8 -4°; C6-C7-O9-H17 -1°, 5.33